Cactus cut from lithium fluoride, Li22F22, heated, 1.5 ps at each temperature, calculated

| temperature (K) | bonds left from before heating | pieces | outcome |
| --- | --- | --- | --- |
| 300 | 96% | 1 | holds its shape |
| 700 | 91% | 1 | bends but holds |
| 1100 | 73% | 1 | rearranges |
| 1600 | 32% | 1 | loses its order |
| 2200 | 15% | 1 | loses its order |

Relaxed (Å):
Li -4.38 0.25 5.02
F -4.63 0.20 6.77
F -4.36 2.06 4.87
Li -3.42 -0.05 8.04
F -3.50 0.29 9.79
Li -4.45 2.01 6.64
F -3.27 2.43 7.91
Li -3.32 2.10 9.66
F -2.86 -0.13 0.84
Li -2.19 -0.10 2.55
F -2.81 -0.15 4.26
Li -1.49 -0.01 5.53
F -1.72 0.03 7.35
Li -2.03 0.39 10.77
Li -2.58 1.64 0.76
F -2.08 1.90 2.49
Li -2.71 2.01 4.17
F -1.40 2.00 5.44
Li -1.60 2.02 7.25
F -1.94 2.24 10.77
Li -1.14 -0.18 0.30
F -0.40 -0.32 1.95
Li 0.89 -0.19 3.20
F 0.17 -0.17 4.88
Li -0.17 -0.01 8.36
F -0.39 0.14 10.14
F -0.93 1.59 0.07
Li -0.33 1.69 1.80
F 0.95 1.82 3.06
Li 0.26 1.75 4.77
F -0.06 2.12 8.25
Li -0.37 1.96 10.01
F 2.61 -0.24 3.79
Li 1.85 -0.20 5.70
F 1.45 -0.14 7.57
Li 2.62 1.70 3.84
F 1.87 1.85 5.65
Li 1.56 1.84 7.50
Li 4.22 -0.03 4.52
F 3.80 -0.24 6.24
Li 3.21 0.05 7.90
F 4.33 1.76 4.46
Li 3.75 1.78 6.18
F 3.32 1.83 7.95

* * *

Snowman cut from gallium nitride, Ga11N11, heated, 1.5 ps at each temperature

temperature (K),bonds left from before heating,pieces,outcome
300,100%,1,bends but holds
700,100%,1,bends but holds
1100,85%,2,loses a piece
1600,78%,2,loses a piece
2200,82%,2,loses a piece

Pieces at the end of 1100 K: Ga11N9 and N2